**Calculated geometry (gas phase, Å, at the energy minimum)**

28
C10H18
C 2.333 -0.288 -0.623
C 0.940 1.665 -1.583
C 0.575 -1.547 1.119
H 3.326 -0.548 -0.250
C 1.261 -0.346 0.438
C -2.067 -1.389 0.925
C -0.110 0.050 -0.103
C -0.163 1.501 -0.520
C 2.325 1.162 -1.138
H -0.752 -0.043 1.975
C -0.733 -0.699 1.099
H -4.162 -0.905 0.600
H -2.271 -2.017 1.796
H -3.033 0.210 -0.167
H 2.690 1.809 -0.335
H 1.022 2.710 -1.884
H 0.481 -2.395 0.438
H -2.004 -2.061 0.064
H 0.957 -1.889 2.079
H -1.128 1.800 -0.934
C -3.205 -0.398 0.721
H 1.518 0.369 1.230
H 0.635 1.107 -2.474
H -3.288 0.277 1.573
H 3.024 1.273 -1.969
H 0.042 2.145 0.341
H -0.304 -0.574 -0.986
H 2.093 -0.980 -1.435
SMILES: CC[C@H]1C[C@H]2CCCC[C@H]12

28
C10H18
H -1.022 -0.653 2.622
C 0.617 0.409 1.448
C -0.948 -1.656 -1.903
H 1.151 -1.425 -2.332
C -0.666 -0.954 0.402
H 1.599 0.481 1.921
C -0.898 -2.175 -0.454
H 0.980 2.775 0.008
H 0.108 -0.425 -3.321
H -1.033 -2.490 -2.602
H -1.823 -2.703 -0.214
C 0.747 2.901 1.064
H 1.425 -0.969 0.024
H -0.335 1.908 2.636
C 0.260 -0.791 -2.305
H 0.390 -1.651 2.197
C 0.542 0.387 -1.353
H 1.691 2.961 1.607
H 1.457 0.899 -1.657
H -1.858 -1.060 -2.017
H -1.051 1.715 1.053
C -0.243 -0.823 1.879
H 0.232 3.854 1.183
H -0.275 1.112 -1.401
H -0.071 -2.881 -0.332
C 0.620 -0.224 0.027
C -0.096 1.743 1.583
H -1.502 -0.265 0.238
SMILES: CC[C@H]1C[C@@H]2CCCC[C@@H]12